## Calculated isomers (isolated molecules, 298.15 K)

### C6H7BrO3 (±0.8 kJ/mol)

{"isomer": "CC(=O)O/C=C/C(=O)CBr", "relative_enthalpy_kj_per_mol": 0}
{"isomer": "CC(=O)O/C=C\\C(=O)CBr", "relative_enthalpy_kj_per_mol": 3}

### C9H10N2O3 (±1 kJ/mol)

{"isomer": "CC(=O)N/C=N\\C(=O)Cc1ccco1", "relative_enthalpy_kj_per_mol": 0}
{"isomer": "CC(=O)N/C=N/C(=O)Cc1ccco1", "relative_enthalpy_kj_per_mol": 6}

### C9H15ClO (±2 kJ/mol)

{"isomer": "CC(=O)[C@H]1CC[C@H](CCl)CC1", "relative_enthalpy_kj_per_mol": 0}
{"isomer": "CC(C)[C@@H]1CCC(=O)[C@@H](Cl)C1", "relative_enthalpy_kj_per_mol": 11}
{"isomer": "CC(C)[C@@H]1CC[C@@H](CCl)C1=O", "relative_enthalpy_kj_per_mol": 12}
{"isomer": "CC(=O)C[C@@H]1CC[C@H](CCl)C1", "relative_enthalpy_kj_per_mol": 18}
{"isomer": "COC[C@@H]1C=CCC[C@H]1CCl", "relative_enthalpy_kj_per_mol": 117}
{"isomer": "C=C(CCl)CO/C=C/C(C)C", "relative_enthalpy_kj_per_mol": 176}

### C6H10O3S (±0.8 kJ/mol)

{"isomer": "CS[C@@H]1C[C@@H](CO)OC1=O", "relative_enthalpy_kj_per_mol": 0}
{"isomer": "CS[C@@H]1C[C@H](CO)OC1=O", "relative_enthalpy_kj_per_mol": 6}

### C14H25N (±1 kJ/mol)

{"isomer": "C1CC[C@@H]2[C@@H](C1)CC[C@@H]1CCNCC[C@H]12", "relative_enthalpy_kj_per_mol": 0}
{"isomer": "C1CC[C@@H]2[C@@H](C1)CC[C@@H]1CCNCC[C@@H]12", "relative_enthalpy_kj_per_mol": 5}
{"isomer": "C1CC[C@@H]2[C@H](C1)CC[C@@H]1CCNCC[C@H]12", "relative_enthalpy_kj_per_mol": 12}
{"isomer": "C1CC[C@@H]2[C@H](C1)CC[C@@H]1CCNCC[C@@H]12", "relative_enthalpy_kj_per_mol": 36}

### C15H14ClN (±1.1 kJ/mol)

{"isomer": "Nc1ccc(-c2cccc(/C=C/CCl)c2)cc1", "relative_enthalpy_kj_per_mol": 0}
{"isomer": "Nc1ccc(-c2cccc(/C=C\\CCl)c2)cc1", "relative_enthalpy_kj_per_mol": 3}

### C6H10O2Si (±0.8 kJ/mol)

{"isomer": "CC(=O)O/C=C/C=C/[SiH3]", "relative_enthalpy_kj_per_mol": 0}
{"isomer": "CC(=O)O/C=C\\C=C\\[SiH3]", "relative_enthalpy_kj_per_mol": 0}
{"isomer": "CC(=O)O/C=C/C=C\\[SiH3]", "relative_enthalpy_kj_per_mol": 6}
{"isomer": "CC(=O)O/C=C\\C=C/[SiH3]", "relative_enthalpy_kj_per_mol": 7}

### C10H12N2O (±2 kJ/mol)

{"isomer": "C/C(=C\\c1ccc(N)cc1)C(N)=O", "relative_enthalpy_kj_per_mol": 0}
{"isomer": "C/C(=C\\C(N)=O)c1ccc(N)cc1", "relative_enthalpy_kj_per_mol": 1}
{"isomer": "NC(=O)C/C=C/c1ccc(N)cc1", "relative_enthalpy_kj_per_mol": 5}
{"isomer": "N/C=C\\C(=O)Cc1ccc(N)cc1", "relative_enthalpy_kj_per_mol": 33}
{"isomer": "CC(=O)N/C(C)=C\\c1ccncc1", "relative_enthalpy_kj_per_mol": 37}
{"isomer": "CC(=O)N/C=C\\Cc1ccncc1", "relative_enthalpy_kj_per_mol": 49}
{"isomer": "NCC(=O)/C=C/c1ccc(N)cc1", "relative_enthalpy_kj_per_mol": 72}
{"isomer": "Nc1ccc(/C=C/C=N/CO)cc1", "relative_enthalpy_kj_per_mol": 117}
{"isomer": "CO/C=C/C=N/c1ccc(N)cc1", "relative_enthalpy_kj_per_mol": 155}
{"isomer": "OCC/C=C/C=N/c1ccncc1", "relative_enthalpy_kj_per_mol": 157}
{"isomer": "C#C[C@@](N)(O)Cc1ccc(N)cc1", "relative_enthalpy_kj_per_mol": 185}
{"isomer": "COC/C=C/C=N/c1ccncc1", "relative_enthalpy_kj_per_mol": 205}